Electron affinities of radicals (computed, gas phase, 298.15 K, ±2 kJ/mol)

| radical | anion | electron affinity (kJ/mol) |
| --- | --- | --- |
| O=C(Cc1ccco1)C1CCC2CC[N]CC2C1 | O=C(Cc1ccco1)C1CCC2CC[N-]CC2C1 | 94 |
| O=C(Cc1ccco1)[C]1CCC2CCNCC2C1 | O=C(Cc1ccco1)[C-]1CCC2CCNCC2C1 | 166 |
| C=C(O)[CH]C(N)=O | C=C(O)[CH-]C(N)=O | 178 |
| O=C([CH]c1ccco1)C1CCC2CCNCC2C1 | O=C([CH-]c1ccco1)C1CCC2CCNCC2C1 | 199 |
| NC(=S)N[O] | NC(=S)N[O-] | 203 |
| [CH2]C(=O)OCNS(=O)(=O)c1cccc(C2CC2)c1 | [CH2-]C(=O)OCNS(=O)(=O)c1cccc(C2CC2)c1 | 240 |
| C=C([O])CC(N)=O | C=C([O-])CC(N)=O | 241 |
| NC(=S)[N]O | NC(=S)[N-]O | 253 |
| COc1ccc(CC(C)OC(=O)[CH]C(N)=O)cc1 | COc1ccc(CC(C)OC(=O)[CH-]C(N)=O)cc1 | 264 |
| COc1ccc(CC(C)OC(=O)CC([NH])=O)cc1 | COc1ccc(CC(C)OC(=O)CC([NH-])=O)cc1 | 308 |
| [NH]C(=S)NO | [NH-]C(=S)NO | 313 |
| CC(=O)OC[N]S(=O)(=O)c1cccc(C2CC2)c1 | CC(=O)OC[N-]S(=O)(=O)c1cccc(C2CC2)c1 | 346 |
| C=C(O)CC([NH])=O | C=C(O)CC([NH-])=O | 349 |
| [O]C(=O)C=CC(F)(F)F | O=C([O-])C=CC(F)(F)F | 386 |